Calculated bond dissociation enthalpies (isolated molecules, 298.15 K, some bonds left out, ±0.4 kcal/mol):

ON=C(O)CF

bond	radicals formed	bond dissociation enthalpy (kcal/mol)
N-O	hydroxyl radical ([OH]) + [N]=C(O)CF	68.2
C-O	ON=[C]CF + hydroxyl radical ([OH])	112.8
C-C	O[C]=NO + [CH2]F	105.7
C-F	[CH2]C(O)=NO + fluorine atom ([F])	98.8
O-H	[O]N=C(O)CF + hydrogen atom ([H])	93.3
O-H	[O]C(CF)=NO + hydrogen atom ([H])	84.9
C-H	ON=C(O)[CH]F + hydrogen atom ([H])	91.1

ON=C(O)C[SiH3]

bond	radicals formed	bond dissociation enthalpy (kcal/mol)
N-O	hydroxyl radical ([OH]) + [N]=C(O)C[SiH3]	67.0
C-O	ON=[C]C[SiH3] + hydroxyl radical ([OH])	111.4
C-C	O[C]=NO + [CH2][SiH3]	106.0
C-Si	[CH2]C(O)=NO + [SiH3]	77.1
O-H	[O]N=C(O)C[SiH3] + hydrogen atom ([H])	89.5
C-H	ON=C(O)[CH][SiH3] + hydrogen atom ([H])	89.3
Si-H	ON=C(O)C[SiH2] + hydrogen atom ([H])	92.7

ON=C([SiH3])Cc1ccc(C(F)(F)F)cc1

bond	radicals formed	bond dissociation enthalpy (kcal/mol)
N-O	hydroxyl radical ([OH]) + [N]=C([SiH3])Cc1ccc(C(F)(F)F)cc1	59.8
C-Si	ON=[C]Cc1ccc(C(F)(F)F)cc1 + [SiH3]	91.3
C-C	ON=[C][SiH3] + [CH2]c1ccc(C(F)(F)F)cc1	77.3
C-C	[CH2]C([SiH3])=NO + FC(F)(F)c1cc[c]cc1	89.5
C-C	ON=C([SiH3])Cc1cc[c]cc1 + F[C](F)F	110.8
C-F	ON=C([SiH3])Cc1ccc([C](F)F)cc1 + fluorine atom ([F])	119.2
O-H	[O]N=C([SiH3])Cc1ccc(C(F)(F)F)cc1 + hydrogen atom ([H])	83.9
Si-H	ON=C([SiH2])Cc1ccc(C(F)(F)F)cc1 + hydrogen atom ([H])	90.5
C-H	ON=C([SiH3])[CH]c1ccc(C(F)(F)F)cc1 + hydrogen atom ([H])	81.1
C-H	ON=C([SiH3])Cc1[c]cc(C(F)(F)F)cc1 + hydrogen atom ([H])	113.4
C-H	ON=C([SiH3])Cc1c[c]c(C(F)(F)F)cc1 + hydrogen atom ([H])	114.0